Calculated geometry and vibrations (gas phase, Å, at the energy minimum)

C=C[C@]1(C(=O)OC)CC[C@H]2CCCCO[C@@H]2COC1, C15H24O4:

Harmonic vibrations (cm^-1): 35, 43, 54, 58, 98, 123, 138, 159, 168, 182, 197, 220, 238, 255, 279, 303, 308, 321, 340, 355, 362, 387, 417, 445, 473, 480, 511, 522, 529, 594, 655, 704, 762, 791, 804, 834, 837, 863, 881, 920, 932, 938, 948, 961, 977, 1000, 1014, 1024, 1035, 1047, 1058, 1074, 1099, 1114, 1122, 1134, 1143, 1148, 1179, 1185, 1191, 1197, 1211, 1224, 1234, 1259, 1271, 1286, 1299, 1308, 1314, 1315, 1328, 1350, 1356, 1374, 1380, 1384, 1386, 1396, 1403, 1416, 1417, 1424, 1426, 1460, 1477, 1478, 1483, 1489, 1495, 1496, 1498, 1504, 1508, 1512, 1522, 1688, 1778, 3001, 3011, 3014, 3015, 3022, 3028, 3032, 3043, 3054, 3063, 3064, 3067, 3072, 3080, 3082, 3086, 3104, 3108, 3117, 3145, 3148, 3157, 3179, 3239
Zero-point energy: 994.4 kJ/mol
Entropy at 298.15 K (vibrations below 60 cm^-1 counted as 60): 579.4 J/(mol K)
Rotational constants (GHz): 0.777, 0.209, 0.190

43
C=C[C@]1(C(=O)OC)CC[C@H]2CCCCO[C@@H]2COC1
C 3.470 2.883 1.208
C 2.860 1.737 0.915
C 1.521 1.565 0.239
C 0.975 2.908 -0.211
O 1.031 3.320 -1.343
O 0.424 3.608 0.792
C -0.071 4.897 0.411
C 0.568 0.862 1.222
C -0.781 0.406 0.644
C -0.926 -1.085 0.256
C -2.403 -1.502 0.398
C -2.632 -2.980 0.713
C -2.375 -3.935 -0.442
C -1.024 -3.717 -1.089
O -1.020 -2.491 -1.808
C -0.419 -1.371 -1.170
C 1.096 -1.559 -1.312
O 1.894 -0.636 -0.606
C 1.712 0.705 -1.019
H 3.030 3.846 0.987
H 4.439 2.884 1.685
H 3.341 0.796 1.158
H -0.830 4.797 -0.360
H -0.491 5.325 1.314
H 0.739 5.515 0.032
H 0.395 1.551 2.046
H 1.096 0.001 1.629
H -1.531 0.604 1.409
H -1.068 1.032 -0.209
H -0.339 -1.668 0.976
H -2.953 -1.221 -0.505
H -2.834 -0.926 1.218
H -3.660 -3.109 1.057
H -1.989 -3.254 1.556
H -3.136 -3.804 -1.214
H -2.443 -4.968 -0.090
H -0.232 -3.739 -0.334
H -0.812 -4.503 -1.813
H -0.748 -0.537 -1.794
H 1.338 -1.551 -2.380
H 1.369 -2.537 -0.916
H 0.840 0.806 -1.664
H 2.579 1.046 -1.585

C=C[C@]1(C(=O)OC)CC[C@@H]2CCCCO[C@H]2COC1, C15H24O4:

Harmonic vibrations (cm^-1): 40, 48, 61, 71, 90, 103, 134, 157, 166, 195, 215, 223, 254, 264, 268, 276, 310, 339, 356, 362, 376, 404, 433, 466, 477, 495, 517, 533, 555, 577, 622, 662, 775, 803, 818, 826, 837, 862, 874, 925, 930, 940, 952, 959, 972, 983, 1013, 1014, 1026, 1040, 1057, 1074, 1101, 1109, 1121, 1142, 1150, 1156, 1164, 1180, 1185, 1196, 1219, 1226, 1251, 1267, 1273, 1288, 1294, 1310, 1321, 1322, 1334, 1341, 1356, 1368, 1378, 1383, 1387, 1401, 1406, 1410, 1416, 1421, 1428, 1460, 1477, 1479, 1488, 1492, 1496, 1498, 1500, 1505, 1507, 1514, 1516, 1686, 1784, 3008, 3011, 3016, 3022, 3028, 3029, 3032, 3038, 3053, 3058, 3063, 3066, 3070, 3079, 3086, 3089, 3098, 3104, 3120, 3136, 3144, 3150, 3178, 3239
Zero-point energy: 995.0 kJ/mol
Entropy at 298.15 K (vibrations below 60 cm^-1 counted as 60): 577.0 J/(mol K)
Rotational constants (GHz): 0.817, 0.208, 0.201

43
C=C[C@]1(C(=O)OC)CC[C@@H]2CCCCO[C@H]2COC1
C -4.186 -1.361 -1.129
C -3.092 -1.261 -0.377
C -2.001 -0.221 -0.499
C -2.413 0.815 -1.539
O -2.088 0.785 -2.700
O -3.223 1.753 -1.032
C -3.660 2.734 -1.976
C -0.724 -0.927 -0.998
C 0.511 -0.023 -1.165
C 1.597 -0.126 -0.078
C 2.501 -1.355 -0.271
C 3.959 -1.084 0.101
C 4.208 -0.841 1.585
C 3.268 0.168 2.224
O 1.965 -0.379 2.365
C 1.018 -0.118 1.335
C 0.263 1.153 1.710
O -0.847 1.435 0.879
C -1.852 0.438 0.880
H -4.404 -0.662 -1.924
H -4.892 -2.163 -0.970
H -2.916 -1.998 0.400
H -2.805 3.247 -2.408
H -4.233 2.266 -2.773
H -4.278 3.424 -1.413
H -0.979 -1.362 -1.963
H -0.512 -1.766 -0.331
H 0.991 -0.266 -2.113
H 0.186 1.011 -1.251
H 2.222 0.765 -0.202
H 2.118 -2.199 0.310
H 2.468 -1.653 -1.321
H 4.577 -1.923 -0.226
H 4.296 -0.213 -0.469
H 5.238 -0.504 1.731
H 4.093 -1.775 2.139
H 3.250 1.109 1.666
H 3.604 0.395 3.235
H 0.333 -0.964 1.410
H 0.923 2.018 1.630
H -0.052 1.059 2.755
H -1.635 -0.337 1.620
H -2.797 0.905 1.153

C=C[C@]1(C(=O)OC)CC[C@@H]2CCCCO[C@@H]2COC1, C15H24O4:

Harmonic vibrations (cm^-1): 31, 41, 62, 77, 112, 120, 136, 158, 160, 176, 182, 225, 231, 261, 278, 287, 304, 321, 334, 348, 354, 408, 418, 425, 471, 474, 507, 558, 629, 641, 711, 732, 771, 796, 801, 828, 835, 860, 895, 901, 923, 944, 948, 952, 971, 991, 998, 1026, 1032, 1053, 1059, 1069, 1072, 1100, 1116, 1124, 1152, 1154, 1173, 1185, 1194, 1199, 1218, 1220, 1234, 1254, 1282, 1287, 1299, 1304, 1316, 1328, 1339, 1351, 1357, 1370, 1374, 1383, 1386, 1395, 1402, 1408, 1417, 1422, 1430, 1461, 1478, 1485, 1488, 1491, 1496, 1496, 1499, 1505, 1508, 1510, 1517, 1688, 1778, 2983, 2990, 2998, 3011, 3012, 3017, 3031, 3033, 3033, 3036, 3058, 3064, 3068, 3079, 3080, 3081, 3084, 3094, 3114, 3146, 3153, 3166, 3178, 3253
Zero-point energy: 994.3 kJ/mol
Entropy at 298.15 K (vibrations below 60 cm^-1 counted as 60): 576.4 J/(mol K)
Rotational constants (GHz): 0.797, 0.212, 0.195

43
C=C[C@]1(C(=O)OC)CC[C@@H]2CCCCO[C@@H]2COC1
C -0.360 -3.510 0.510
C 0.505 -2.851 -0.258
C 0.192 -1.700 -1.186
C 0.470 -2.145 -2.618
O -0.288 -2.006 -3.545
O 1.691 -2.687 -2.749
C 2.016 -3.098 -4.081
C 1.167 -0.529 -0.910
C 0.905 0.274 0.367
C -0.042 1.481 0.182
C 0.660 2.788 0.564
C 0.910 2.985 2.060
C -0.371 3.269 2.844
C -1.158 2.018 3.231
O -1.097 0.963 2.289
C -1.360 1.331 0.945
C -2.300 0.309 0.333
O -1.703 -0.956 0.160
C -1.279 -1.279 -1.151
H -0.020 -4.331 1.124
H -1.404 -3.240 0.569
H 1.546 -3.151 -0.259
H 3.007 -3.532 -4.018
H 2.012 -2.243 -4.752
H 1.296 -3.831 -4.436
H 1.157 0.147 -1.772
H 2.167 -0.961 -0.871
H 1.869 0.656 0.710
H 0.540 -0.383 1.155
H -0.297 1.563 -0.881
H 1.613 2.829 0.030
H 0.066 3.635 0.205
H 1.419 2.113 2.480
H 1.587 3.832 2.180
H -0.137 3.799 3.770
H -0.996 3.947 2.259
H -2.203 2.286 3.429
H -0.746 1.589 4.144
H -1.900 2.288 0.920
H -3.149 0.177 1.006
H -2.673 0.692 -0.622
H -1.423 -0.436 -1.829
H -1.892 -2.102 -1.526